# Computed conformers (isolated molecules, atoms numbered as in the SMILES, hydrogens last, from a machine-learned potential, ±0.1 kcal/mol)

## C=CCCO/C=C/C(F)F

| conformer | shape | ΔE (kcal/mol) |
| --- | --- | --- |
| 1 | C1-C2-C3-C4 120°; C2-C3-C4-O5 64°; C3-C4-O5-C6 -180°; C4-O5-C6-C7 0°; C6-C7-C8-F9 123° | 0.00 |
| 2 | C1-C2-C3-C4 121°; C2-C3-C4-O5 -66°; C3-C4-O5-C6 179°; C4-O5-C6-C7 0°; C6-C7-C8-F9 -123° | 0.31 |
| 3 | C1-C2-C3-C4 120°; C2-C3-C4-O5 64°; C3-C4-O5-C6 -180°; C4-O5-C6-C7 1°; C6-C7-C8-F9 123° | 1.08 |
| 4 | C1-C2-C3-C4 -116°; C2-C3-C4-O5 -177°; C3-C4-O5-C6 -179°; C4-O5-C6-C7 -2°; C6-C7-C8-F9 -124° | 1.14 |
| 5 | C1-C2-C3-C4 120°; C2-C3-C4-O5 -66°; C3-C4-O5-C6 180°; C4-O5-C6-C7 -1°; C6-C7-C8-F9 -125° | 1.50 |

## C=CCCO/C=C\C(F)F

| conformer | shape | ΔE (kcal/mol) |
| --- | --- | --- |
| 1 | C1-C2-C3-C4 114°; C2-C3-C4-O5 -59°; C3-C4-O5-C6 -72°; C4-O5-C6-C7 147°; C6-C7-C8-F9 116° | 0.00 |
| 2 | C1-C2-C3-C4 -120°; C2-C3-C4-O5 -64°; C3-C4-O5-C6 174°; C4-O5-C6-C7 174°; C6-C7-C8-F9 121° | 0.35 |
| 3 | C1-C2-C3-C4 119°; C2-C3-C4-O5 63°; C3-C4-O5-C6 -180°; C4-O5-C6-C7 175°; C6-C7-C8-F9 -120° | 0.39 |
| 4 | C1-C2-C3-C4 116°; C2-C3-C4-O5 176°; C3-C4-O5-C6 179°; C4-O5-C6-C7 176°; C6-C7-C8-F9 123° | 0.41 |
| 5 | C1-C2-C3-C4 121°; C2-C3-C4-O5 60°; C3-C4-O5-C6 75°; C4-O5-C6-C7 -165°; C6-C7-C8-F9 124° | 0.47 |

## CC(C)N1CCN(C)CC1

| conformer | shape | ΔE (kcal/mol) |
| --- | --- | --- |
| 1 | C1-C2-N4-C5 71°; C2 on N4 equatorial; C8 on N7 equatorial | 0.00 |
| 2 | C1-C2-N4-C5 -180°; C2 on N4 equatorial; C8 on N7 equatorial | 0.15 |